Calculated conformers (isolated molecules, atoms numbered as in the SMILES, hydrogens last, ±0.1 kcal/mol):

CC(C)[C@@H]1CCC[C@H](C=O)N1

| conformer | shape | ΔE (kcal/mol) |
| --- | --- | --- |
| 1 | C1-C2-C4-C5 -58°; C7-C8-C9-O10 -138°; C2 on C4 equatorial; C9 on C8 equatorial | 0.00 |
| 2 | C1-C2-C4-C5 -172°; C7-C8-C9-O10 -138°; C2 on C4 equatorial; C9 on C8 equatorial | 0.22 |
| 3 | C1-C2-C4-C5 -59°; C7-C8-C9-O10 101°; C2 on C4 equatorial; C9 on C8 equatorial | 0.78 |
| 4 | C1-C2-C4-C5 59°; C7-C8-C9-O10 39°; C2 on C4 equatorial; C9 on C8 equatorial | 1.42 |
| 5 | C1-C2-C4-C5 57°; C7-C8-C9-O10 25° | 5.34 |

c1cnc2c(n1)C[C@@H]2CCCC1CCCCCC1

| conformer | shape | ΔE (kcal/mol) |
| --- | --- | --- |
| 1 | C7-C8-C9-C10 -171°; C8-C9-C10-C11 179°; C9-C10-C11-C12 -59°; C10-C11-C12-C13 179° | 0.00 |
| 2 | C7-C8-C9-C10 -171°; C8-C9-C10-C11 179°; C9-C10-C11-C12 -177°; C10-C11-C12-C13 -68° | 0.23 |
| 3 | C7-C8-C9-C10 -173°; C8-C9-C10-C11 174°; C9-C10-C11-C12 56°; C10-C11-C12-C13 55° | 0.31 |
| 4 | C7-C8-C9-C10 175°; C8-C9-C10-C11 65°; C9-C10-C11-C12 57°; C10-C11-C12-C13 58° | 0.39 |
| 5 | C7-C8-C9-C10 74°; C8-C9-C10-C11 179°; C9-C10-C11-C12 173°; C10-C11-C12-C13 -174° | 0.43 |